# Acidities (computed, isolated molecules, 298.15 K, ±0.02 eV)

## CCCS(=O)(=O)NCC(C)=O

| ion formed | atom | deprotonation enthalpy (eV) |
| --- | --- | --- |
| CCCS(=O)(=O)[N-]CC(C)=O | N | 14.727 |
| CCCS(=O)(=O)N[CH-]C(C)=O | C | 14.887 |
| [CH2-]C(=O)CNS(=O)(=O)CCC | C | 15.091 |
| CC[CH-]S(=O)(=O)NCC(C)=O | C | 15.854 |

## CCCS(=O)(=O)NCC(N)=O

| ion formed | atom | deprotonation enthalpy (eV) |
| --- | --- | --- |
| CCCS(=O)(=O)[N-]CC(N)=O | N | 14.569 |
| CCCS(=O)(=O)NCC([NH-])=O | N | 14.988 |
| CCCS(=O)(=O)N[CH-]C(N)=O | C | 15.527 |
| CC[CH-]S(=O)(=O)NCC(N)=O | C | 15.545 |

## CCCS(=O)(=O)NCC1CC1

| ion formed | atom | deprotonation enthalpy (eV) |
| --- | --- | --- |
| CCCS(=O)(=O)[N-]CC1CC1 | N | 15.028 |
| CC[CH-]S(=O)(=O)NCC1CC1 | C | 16.028 |

## CCCS(=O)(=O)NCN

| ion formed | atom | deprotonation enthalpy (eV) |
| --- | --- | --- |
| CCCS(=O)(=O)[N-]CN | N | 14.924 |
| CC[CH-]S(=O)(=O)NCN | C | 15.891 |